## Bond strengths, computed (isolated molecules, 298.15 K, ±0.6 kcal/mol)

### COc1ccc(SC)cc1SC

bond: radicals formed | bond dissociation enthalpy (kcal/mol)
C-O: methyl radical, [CH3] + CSc1ccc([O])c(SC)c1 | 57.1
C-S: COc1ccc([S])cc1SC + methyl radical, [CH3] | 64.9
C-S: COc1ccc(SC)cc1[S] + methyl radical, [CH3] | 65.9
C-S: COc1[c]cc(SC)cc1 + C[S] | 84.9
C-S: COc1cc[c]cc1SC + C[S] | 86.5
C-H: [CH2]Sc1ccc(OC)c(SC)c1 + hydrogen atom, [H] | 93.5
C-H: [CH2]Sc1cc(SC)ccc1OC + hydrogen atom, [H] | 95.2
C-H: [CH2]Oc1ccc(SC)cc1SC + hydrogen atom, [H] | 97.3
C-O: methoxy radical, C[O] + CSc1[c]ccc(SC)c1 | 99.8
C-H: COc1[c]cc(SC)cc1SC + hydrogen atom, [H] | 111.9
C-H: COc1ccc(SC)[c]c1SC + hydrogen atom, [H] | 112.5
C-H: COc1c[c]c(SC)cc1SC + hydrogen atom, [H] | 113.3

### COc1ccc([N+](=O)[O-])c(N(C)C)c1

C-O: methyl radical, [CH3] + CN(C)c1cc([O])ccc1[N+](=O)[O-] | 67.3
C-N: COc1cc[c]c(N(C)C)c1 + O=[N+][O-] | 69.0
C-N: C[N]c1cc(OC)ccc1[N+](=O)[O-] + methyl radical, [CH3] | 71.6
C-H: [CH2]N(C)c1cc(OC)ccc1[N+](=O)[O-] + hydrogen atom, [H] | 90.2
C-N: COc1c[c]c([N+](=O)[O-])cc1 + C[N]C | 92.1
C-H: [CH2]Oc1ccc([N+](=O)[O-])c(N(C)C)c1 + hydrogen atom, [H] | 99.7
C-O: methoxy radical, C[O] + CN(C)c1c[c]ccc1[N+](=O)[O-] | 102.7
C-H: COc1[c]c(N(C)C)c([N+](=O)[O-])cc1 + hydrogen atom, [H] | 112.3
C-H: COc1c[c]c([N+](=O)[O-])c(N(C)C)c1 + hydrogen atom, [H] | 114.4
C-H: COc1[c]cc([N+](=O)[O-])c(N(C)C)c1 + hydrogen atom, [H] | 115.3